**Reaction enthalpies from bond strengths, calculated (gas phase, 298.15 K, bond dissociation enthalpies in kJ/mol, ±2 kJ/mol)**

CC(C)c1ccc(C(N)=O)o1 + C → CC(=O)c1ccc(C(C)C)o1 + N
Broken: C-N in CC(C)c1ccc(C(N)=O)o1 417.2, C-H in C 438.0
Formed: C-C in CC(=O)c1ccc(C(C)C)o1 360.8, N-H in N 448.6
ΔH = 855.2 - 809.4 = 45.8 kJ/mol